Calculated conformers (isolated molecules, atoms numbered as in the SMILES, hydrogens last, ±0.1 kcal/mol)

N#CCC[C@@H]([SiH3])Br

conformer: shape | energy above the lowest (kcal/mol)
- 1: C2-C3-C4-C5 -60°; C3-C4-C5-Si6 178° | 0.00
- 2: C2-C3-C4-C5 -179°; C3-C4-C5-Si6 177° | 0.83
- 3: C2-C3-C4-C5 57°; C3-C4-C5-Si6 66° | 1.46
- 4: C2-C3-C4-C5 -180°; C3-C4-C5-Si6 -58° | 1.53
- 5: C2-C3-C4-C5 77°; C3-C4-C5-Si6 -57° | 1.82

CC(C)(C)[C@@H]1CC[C@@H](Cl)C1

- 1: C1-C2-C5-C6 57° | 0.00
- 2: C1-C2-C5-C6 -173° | 0.72

CC(C)(C)[C@@H]1CC[C@H](Cl)C1

- 1: C1-C2-C5-C6 63° | 0.00
- 2: C1-C2-C5-C6 -176° | 0.58